Computed deprotonation enthalpy by substituent (isolated molecules, 298.15 K, ±0.5 kcal/mol)

substituent	molecule	product	deprotonation enthalpy (kcal/mol)
carboxy	CS(=O)(=O)C(C#N)CC(=O)O	CS(=O)(=O)[C-](C#N)CC(=O)O	326.2
formyl	CS(=O)(=O)C(C#N)CC=O	CS(=O)(=O)[C-](C#N)CC=O	331.6
2-hydroxyethyl	CS(=O)(=O)C(C#N)CCCO	CS(=O)(=O)[C-](C#N)CCCO	334.2
vinyl	C=CCC(C#N)S(C)(=O)=O	C=CC[C-](C#N)S(C)(=O)=O	337.4
trimethylsilyl	C[Si](C)(C)CC(C#N)S(C)(=O)=O	C[Si](C)(C)C[C-](C#N)S(C)(=O)=O	338.9
cyclobutyl	CS(=O)(=O)C(C#N)CC1CCC1	CS(=O)(=O)[C-](C#N)CC1CCC1	339.2
H	CC(C#N)S(C)(=O)=O	C[C-](C#N)S(C)(=O)=O	340.6